Isomers, computed (gas phase, 298.15 K, machine-learned potential, ±0.018 eV):

**C19H22N2O3**

isomer: ΔH relative to the lowest isomer listed (eV)
- O=C(Nc1cccc2ccncc12)[C@]12CCCCO[C@@H]1OCCC2: 0.000
- O=C(Nc1cccc2ccncc12)[C@]12CCCCO[C@H]1OCCC2: 0.251

**C7H9FO2S**

- OC(O)(CCF)c1cccs1: 0.000
- C=C[C@H](S/C=C/CF)C(=O)O: 0.927